Geometry (computed, gas phase, Å, at the energy minimum)

41
C17H19NO3S
O 2.48 2.57 -3.24
C 0.87 -1.32 3.70
H 0.84 0.80 3.34
C -1.27 0.73 -1.82
O 0.12 -3.69 0.01
C -3.66 1.30 -1.85
C -0.25 -0.18 -1.44
C -2.07 2.75 -2.91
H 1.30 0.31 0.82
H 3.42 -0.72 2.76
C -3.40 2.43 -2.56
H 0.77 0.01 -1.72
C -2.61 0.42 -1.47
H 0.33 3.33 -3.57
H 2.08 -2.55 1.54
S 0.72 -2.42 -0.26
H 2.80 -0.50 0.37
H -1.87 3.66 -3.46
H -3.93 -0.98 -0.50
H -0.21 -2.73 2.46
N 1.42 1.85 -2.69
C 2.64 -0.01 2.48
C 0.26 -1.75 2.37
H 2.03 0.31 4.53
C -1.01 1.94 -2.55
H 1.59 -2.07 4.03
H -4.68 1.04 -1.58
O 1.78 -2.30 -1.22
C 1.34 -1.78 1.30
H 0.10 -1.27 4.47
H -4.20 3.10 -2.86
H -0.52 -1.03 2.08
H -2.11 -2.53 0.17
C 0.31 2.42 -2.98
C -0.58 -1.31 -0.73
H 3.11 0.96 2.37
C 2.03 -0.44 1.14
C -1.90 -1.62 -0.37
H 3.24 2.04 -3.00
C -2.90 -0.76 -0.75
C 1.58 0.03 3.58

Structure: O=S(=O)(c1ccc2cccc(/C=N/O)c2c1)C1CCCCC1

41
C17H19NO3S
C 0.32 1.88 -2.70
H 2.03 -2.58 -0.88
H 3.33 0.36 -4.63
C 1.30 1.13 -2.00
C -1.48 -0.22 3.44
H -1.01 -2.97 3.54
H -0.31 2.63 -4.63
H -2.52 -2.25 0.98
C 0.45 2.05 -4.10
H -1.89 0.70 3.85
H -3.41 -1.13 3.16
C -2.46 -1.38 3.63
C -0.76 2.44 -1.99
C -1.17 -0.03 1.95
C 1.51 1.52 -4.78
H -2.64 -3.47 3.13
H -1.50 3.02 -2.54
H -1.68 2.74 -0.08
H 4.47 0.06 -2.16
H -2.65 -1.52 4.69
H 1.93 0.45 -0.04
C -1.92 -2.67 3.01
O 1.24 0.92 2.31
S -0.03 1.34 1.80
C -0.87 2.29 -0.64
C 2.39 0.56 -2.73
C 2.49 0.78 -4.09
H 0.34 -1.54 1.82
O -0.68 2.50 2.33
C -0.61 -1.31 1.33
C 3.44 -0.25 -2.07
H 1.61 1.67 -5.84
C 1.18 0.99 -0.60
C 0.12 1.55 0.05
H -2.07 0.29 1.42
H -0.55 -0.44 3.96
N 3.30 -1.35 -1.43
C -1.60 -2.46 1.53
O 1.96 -1.75 -1.36
H -0.41 -1.16 0.27
H -1.18 -3.38 1.10

Structure: O=S(=O)(c1ccc2cccc(/C=N\O)c2c1)C1CCCCC1

36
C15H17NO2S
H -2.75 1.53 2.47
C -2.88 1.84 1.44
C -3.21 2.61 -1.23
O -0.26 -3.24 -1.06
H 1.57 -0.40 -1.35
C 3.22 -0.56 1.50
H -0.84 -1.16 -2.44
H 3.77 -1.47 1.77
C 3.57 -0.96 -0.85
H 4.64 0.31 0.33
H 1.38 -1.33 2.32
C -1.60 -0.15 0.71
C -2.32 1.04 0.42
H 4.13 -1.88 -0.64
O -0.61 -2.81 1.37
C 1.74 -0.89 1.40
C -1.94 0.62 -1.97
C -3.57 2.98 1.14
S -0.18 -2.36 0.08
C -2.49 1.43 -0.94
H 1.19 0.04 1.21
H -4.00 3.58 1.92
C 1.53 -1.85 0.24
H 2.00 -2.81 0.47
H 3.98 -0.52 -1.75
H -3.35 2.90 -2.26
C -3.74 3.37 -0.21
N 3.69 0.01 0.24
C -1.24 -0.52 -1.67
H 3.39 0.18 2.29
H -1.48 -0.47 1.73
H 2.00 -2.04 -1.86
H -4.30 4.26 -0.44
H -2.08 0.91 -3.00
C 2.10 -1.30 -1.06
C -1.07 -0.89 -0.31

Structure: O=S(=O)(c1ccc2ccccc2c1)C1CCNCC1

48
C19H24N2O2S
C -0.15 0.60 0.13
H 4.99 -1.17 -1.92
N 4.62 3.50 -3.28
C -0.19 -0.84 -0.40
H -1.24 0.46 4.10
H -2.34 -0.87 -0.51
C -3.26 0.53 3.41
H -3.16 1.43 2.80
C 5.69 2.71 -3.01
H 0.60 -1.45 0.04
H -0.16 -0.68 2.44
H -4.95 -1.20 1.13
C 5.60 1.40 -2.63
C 1.75 -0.24 -2.30
H -3.48 -2.80 0.94
H -5.28 0.31 2.76
C -3.18 -2.05 1.67
C -1.54 -1.50 -0.12
H -0.39 1.29 -0.67
H -1.61 -2.46 -0.62
C -4.40 -0.32 2.87
C -1.91 -0.18 3.51
C 4.13 -0.55 -2.12
C 3.20 1.61 -2.79
C -1.73 -1.68 1.39
H 1.03 1.67 -2.91
H 2.58 3.59 -3.40
H 6.66 3.19 -3.11
H -3.27 -2.52 2.66
H -2.01 -1.11 4.07
S 0.13 -0.92 -2.16
O 0.20 -2.30 -2.53
H -1.13 -2.55 1.69
H -0.87 1.66 1.86
C 1.90 1.07 -2.68
C 3.43 2.96 -3.17
C 4.33 0.80 -2.50
H 2.70 -2.10 -1.76
C 2.87 -1.06 -2.02
N -4.09 -0.91 1.57
C -1.15 0.78 1.28
H -4.64 -1.10 3.61
H -3.54 0.87 4.41
O -0.78 -0.03 -2.83
H 0.86 0.82 0.47
H -2.14 0.97 0.87
H 6.50 0.82 -2.42
C -1.19 -0.45 2.18

Structure: O=S(=O)(c1ccc2ccncc2c1)[C@H]1CC[C@H]2CCCNC[C@H]2C1

48
C19H24N2O2S
N -2.97 -1.37 -1.15
C -0.26 3.42 1.39
H 3.32 1.81 3.79
H -0.53 0.54 -0.80
H -1.01 -3.80 -2.16
C -2.15 -1.14 -2.33
C 2.21 2.08 1.34
H -2.40 -1.88 -3.11
H -0.61 -1.74 -0.01
H -4.23 -2.81 -0.34
H 3.17 1.58 1.29
C 1.43 0.13 -1.62
H -0.24 3.18 -0.74
C -0.25 -2.17 -0.95
C 1.50 2.31 0.18
C -3.36 -2.77 -0.99
H 2.98 -0.94 -0.56
H 1.67 -2.64 -1.81
C 0.43 3.18 2.60
H -1.21 3.95 1.41
H -0.16 -1.53 -2.99
C 2.36 2.31 3.80
H -2.60 -4.67 -0.39
N 1.90 2.69 4.97
H -2.11 -3.34 0.65
H -0.36 0.91 -2.52
O 1.66 2.61 -2.38
H -2.40 -0.16 -2.75
C -2.26 -3.63 -0.39
H 0.35 3.63 5.96
C -0.05 3.59 3.87
H -1.00 4.11 3.95
C 1.27 -2.25 -0.87
H 1.56 -2.95 -0.08
H -0.25 -4.30 -0.67
H 1.56 -0.55 0.42
C -0.91 -3.54 -1.10
H -3.66 -3.20 -1.96
C 1.68 2.52 2.57
C 0.70 3.33 4.98
O 3.58 1.56 -1.18
C -0.64 -1.19 -2.06
C -0.08 0.20 -1.74
S 2.16 1.74 -1.36
C 0.26 2.99 0.20
H -3.81 -0.81 -1.21
C 1.89 -0.88 -0.57
H 1.86 -0.13 -2.59

Structure: O=S(=O)(c1ccc2ccncc2c1)[C@H]1CC[C@@H]2CCCNC[C@H]2C1

48
C19H24N2O2S
H -0.49 -3.20 2.76
H 0.17 -0.94 3.52
C 0.95 1.19 2.18
C 0.77 1.87 -2.53
H 1.13 -2.99 2.14
C -0.61 2.04 -2.79
S 1.08 2.79 1.38
H 2.17 -0.57 2.13
H 2.34 2.03 -1.08
H -0.07 -2.33 -1.46
C -0.57 -0.68 2.76
C -0.31 -1.50 1.49
H -1.25 -1.55 0.94
C 1.28 2.13 -1.29
O 2.47 3.09 1.23
C 1.67 0.08 1.41
C -2.84 2.67 -2.03
H -3.49 3.02 -1.24
H 0.30 -4.68 -1.16
H 1.66 -4.27 -0.14
C -0.26 -3.97 0.79
H -1.55 3.11 0.34
H -3.04 1.80 -5.14
C 0.66 -3.95 -0.43
C -2.56 1.99 -4.19
O 0.20 3.69 2.07
H -1.54 -0.95 3.17
N 0.82 -2.67 -1.12
C -1.46 2.49 -1.75
C -0.92 2.75 -0.46
H 0.13 -0.09 -0.06
H -0.22 -4.97 1.22
C 1.53 -1.66 -0.36
C -1.21 1.79 -4.04
C -0.50 0.82 2.49
H 1.48 1.41 3.11
C 0.71 -0.77 0.58
H 2.05 -1.00 -1.06
C 0.07 -2.94 1.86
C 0.42 2.55 -0.25
H 1.42 1.55 -3.34
H 2.31 -2.17 0.21
H -1.15 1.06 1.64
H -0.62 1.44 -4.87
H -1.29 -3.82 0.46
N -3.38 2.43 -3.20
H 2.46 0.50 0.79
H -0.86 1.40 3.33

Structure: O=S(=O)(c1ccc2ccncc2c1)[C@H]1CC[C@@H]2CCCNC[C@@H]2C1